## Conformers of C=C[C@H](OC(C)=O)S/C=C/[N+](=O)[O-] (calculated, isolated molecules, atoms numbered as in the SMILES, hydrogens last, ±0.4 kJ/mol)

{"conformer": "1", "shape": "C1-C2-C3-O4 139°; C2-C3-O4-C5 152°; C3-O4-C5-C6 176°; C2-C3-S8-C9 61°; C3-S8-C9-C10 -177°", "relative_energy_kj_per_mol": 0.0}
{"conformer": "2", "shape": "C1-C2-C3-O4 -117°; C2-C3-O4-C5 94°; C3-O4-C5-C6 -178°; C2-C3-S8-C9 65°; C3-S8-C9-C10 -170°", "relative_energy_kj_per_mol": 3.3}
{"conformer": "3", "shape": "C1-C2-C3-O4 -118°; C2-C3-O4-C5 92°; C3-O4-C5-C6 -179°; C2-C3-S8-C9 -177°; C3-S8-C9-C10 -175°", "relative_energy_kj_per_mol": 3.4}
{"conformer": "4", "shape": "C1-C2-C3-O4 -130°; C2-C3-O4-C5 149°; C3-O4-C5-C6 179°; C2-C3-S8-C9 -68°; C3-S8-C9-C10 -179°", "relative_energy_kj_per_mol": 4.2}